Enthalpies of homolysis, computed (gas phase, 298.15 K, some bonds left out, ±2 kJ/mol)

OCCC1NC1Oc1ccccc1

| bond | radicals formed | enthalpy of homolysis (kJ/mol) |
| --- | --- | --- |
| C-O | OCCC1[CH]N1 + phenoxy radical ([O]c1ccccc1) | 314 |
| C-C | [CH2]O + [CH2]C1NC1Oc1ccccc1 | 362 |
| C-H | O[CH]CC1NC1Oc1ccccc1 + hydrogen atom ([H]) | 389 |
| C-O | hydroxyl radical ([OH]) + [CH2]CC1NC1Oc1ccccc1 | 401 |
| C-C | [CH2]CO + [CH]1NC1Oc1ccccc1 | 410 |
| N-H | OCCC1[N]C1Oc1ccccc1 + hydrogen atom ([H]) | 411 |
| C-H | OC[CH]C1NC1Oc1ccccc1 + hydrogen atom ([H]) | 411 |
| C-H | OCCC1N[C]1Oc1ccccc1 + hydrogen atom ([H]) | 432 |
| C-H | OCC[C]1NC1Oc1ccccc1 + hydrogen atom ([H]) | 433 |
| O-H | [O]CCC1NC1Oc1ccccc1 + hydrogen atom ([H]) | 446 |
| C-H | OCCC1NC1Oc1c[c]ccc1 + hydrogen atom ([H]) | 471 |
| C-H | OCCC1NC1Oc1cc[c]cc1 + hydrogen atom ([H]) | 474 |
| C-H | OCCC1NC1Oc1[c]cccc1 + hydrogen atom ([H]) | 474 |

CSc1nc(C(N)=O)co1

| bond | radicals formed | enthalpy of homolysis (kJ/mol) |
| --- | --- | --- |
| C-S | methyl radical ([CH3]) + NC(=O)c1coc([S])n1 | 288 |
| C-S | C[S] + NC(=O)c1co[c]n1 | 395 |
| C-H | [CH2]Sc1nc(C(N)=O)co1 + hydrogen atom ([H]) | 403 |
| C-N | CSc1nc([C]=O)co1 + amino radical ([NH2]) | 430 |
| C-C | CSc1n[c]co1 + N[C]=O | 460 |
| N-H | CSc1nc(C([NH])=O)co1 + hydrogen atom ([H]) | 482 |
| C-H | CSc1nc(C(N)=O)[c]o1 + hydrogen atom ([H]) | 516 |

O=C(c1ccccc1)N1CC1OC(F)(F)F

| bond | radicals formed | enthalpy of homolysis (kJ/mol) |
| --- | --- | --- |
| C-N | O=[C]c1ccccc1 + FC(F)(F)OC1C[N]1 | 366 |
| C-C | O=[C]N1CC1OC(F)(F)F + phenyl radical ([c]1ccccc1) | 435 |
| C-O | O=C(c1ccccc1)N1[CH]C1 + [O]C(F)(F)F | 437 |
| C-H | O=C(c1ccccc1)N1[CH]C1OC(F)(F)F + hydrogen atom ([H]) | 441 |
| C-H | O=C(c1ccccc1)N1C[C]1OC(F)(F)F + hydrogen atom ([H]) | 452 |
| C-H | O=C(c1cc[c]cc1)N1CC1OC(F)(F)F + hydrogen atom ([H]) | 472 |
| C-H | O=C(c1c[c]ccc1)N1CC1OC(F)(F)F + hydrogen atom ([H]) | 473 |
| C-H | O=C(c1[c]cccc1)N1CC1OC(F)(F)F + hydrogen atom ([H]) | 475 |
| C-F | O=C(c1ccccc1)N1CC1O[C](F)F + fluorine atom ([F]) | 537 |

CC(C=O)CCN

| bond | radicals formed | enthalpy of homolysis (kJ/mol) |
| --- | --- | --- |
| C-C | C[CH]C=O + [CH2]CN | 332 |
| C-C | methyl radical ([CH3]) + NCC[CH]C=O | 333 |
| C-C | C[CH]CCN + formyl radical ([CH]=O) | 345 |
| C-C | [CH2]C(C)C=O + [CH2]N | 346 |
| C-H | C[C](C=O)CCN + hydrogen atom ([H]) | 361 |
| C-N | [CH2]CC(C)C=O + amino radical ([NH2]) | 361 |
| C-H | CC([C]=O)CCN + hydrogen atom ([H]) | 374 |
| C-H | CC(C=O)C[CH]N + hydrogen atom ([H]) | 382 |
| C-H | CC([CH]CN)C=O + hydrogen atom ([H]) | 414 |
| N-H | CC(C=O)CC[NH] + hydrogen atom ([H]) | 420 |
| C-H | [CH2]C(C=O)CCN + hydrogen atom ([H]) | 424 |

C=CC1CCCC(S(C)(=O)=O)C1

| bond | radicals formed | enthalpy of homolysis (kJ/mol) |
| --- | --- | --- |
| C-S | C=CC1CCCC([S](=O)=O)C1 + methyl radical ([CH3]) | 297 |
| C-S | C=CC1C[CH]CCC1 + C[S](=O)=O | 303 |
| C-H | C=C[C]1CCCC(S(C)(=O)=O)C1 + hydrogen atom ([H]) | 351 |
| C-H | C=CC1CCC[C](S(C)(=O)=O)C1 + hydrogen atom ([H]) | 407 |
| C-H | C=CC1C[CH]CC(S(C)(=O)=O)C1 + hydrogen atom ([H]) | 415 |
| C-H | C=CC1CC[CH]C(S(C)(=O)=O)C1 + hydrogen atom ([H]) | 415 |
| C-H | C=CC1[CH]CCC(S(C)(=O)=O)C1 + hydrogen atom ([H]) | 418 |
| C-H | C=CC1[CH]C(S(C)(=O)=O)CCC1 + hydrogen atom ([H]) | 418 |
| C-C | vinyl radical ([CH]=C) + CS(=O)(=O)C1C[CH]CCC1 | 418 |
| C-H | [CH2]S(=O)(=O)C1CCCC(C=C)C1 + hydrogen atom ([H]) | 436 |
| C-H | C=[C]C1CCCC(S(C)(=O)=O)C1 + hydrogen atom ([H]) | 453 |
| C-H | [CH]=CC1CCCC(S(C)(=O)=O)C1 + hydrogen atom ([H]) | 465 |

CC(C)(C)C(CO)CCN

| bond | radicals formed | enthalpy of homolysis (kJ/mol) |
| --- | --- | --- |
| C-C | tert-butyl radical (C[C](C)C) + NCC[CH]CO | 330 |
| C-C | [CH2]C(CO)C(C)(C)C + [CH2]N | 337 |
| C-C | CC(C)(C)[CH]CCN + [CH2]O | 343 |
| C-C | methyl radical ([CH3]) + C[C](C)C(CO)CCN | 347 |
| C-N | [CH2]CC(CO)C(C)(C)C + amino radical ([NH2]) | 355 |
| C-C | CC(C)(C)[CH]CO + [CH2]CN | 360 |
| C-H | CC(C)(C)C(CO)C[CH]N + hydrogen atom ([H]) | 382 |
| C-H | CC(C)(C)[C](CO)CCN + hydrogen atom ([H]) | 385 |
| C-H | CC(C)(C)C([CH]O)CCN + hydrogen atom ([H]) | 388 |
| C-O | [CH2]C(CCN)C(C)(C)C + hydroxyl radical ([OH]) | 388 |
| N-H | CC(C)(C)C(CO)CC[NH] + hydrogen atom ([H]) | 405 |
| C-H | CC(C)(C)C([CH]CN)CO + hydrogen atom ([H]) | 410 |
| C-H | [CH2]C(C)(C)C(CO)CCN + hydrogen atom ([H]) | 416 |
| O-H | CC(C)(C)C(C[O])CCN + hydrogen atom ([H]) | 432 |